**Computed conformers (isolated molecules, atoms numbered as in the SMILES, hydrogens last, from a machine-learned potential, ±0.1 kcal/mol)**

C#CC[C@@H](O)Cl:

| conformer | shape | energy above the lowest (kcal/mol) |
| --- | --- | --- |
| 1 | C2-C3-C4-O5 -53°; C3-C4-O5-H11 51° | 0.00 |
| 2 | C2-C3-C4-O5 174°; C3-C4-O5-H11 179° | 1.05 |
| 3 | C2-C3-C4-O5 67°; C3-C4-O5-H11 -175° | 1.15 |
| 4 | C2-C3-C4-O5 60°; C3-C4-O5-H11 -52° | 2.87 |

CC(C)(C)[C@@H]1C[C@@H](C(F)(F)F)CO1:

| conformer | shape | energy above the lowest (kcal/mol) |
| --- | --- | --- |
| 1 | C1-C2-C5-C6 178°; C6-C7-C8-F9 58° | 0.00 |
| 2 | C1-C2-C5-C6 62°; C6-C7-C8-F9 60° | 0.68 |

C=C(CO/C=C\B(O)O)B(O)O:

| conformer | shape | energy above the lowest (kcal/mol) |
| --- | --- | --- |
| 1 | C1-C2-C3-O4 133°; C2-C3-O4-C5 -69°; C3-O4-C5-C6 -178°; C5-C6-B7-O8 -174°; C6-B7-O8-H19 -180° | 0.00 |
| 2 | C1-C2-C3-O4 2°; C2-C3-O4-C5 81°; C3-O4-C5-C6 -167°; C5-C6-B7-O8 179°; C6-B7-O8-H19 -180° | 3.23 |
| 3 | C1-C2-C3-O4 113°; C2-C3-O4-C5 162°; C3-O4-C5-C6 173°; C5-C6-B7-O8 179°; C6-B7-O8-H19 180° | 4.28 |
| 4 | C1-C2-C3-O4 -124°; C2-C3-O4-C5 73°; C3-O4-C5-C6 -153°; C5-C6-B7-O8 6°; C6-B7-O8-H19 -2° | 4.96 |
| 5 | C1-C2-C3-O4 126°; C2-C3-O4-C5 -174°; C3-O4-C5-C6 -153°; C5-C6-B7-O8 9°; C6-B7-O8-H19 0°; hydrogen bond O8-H···O12 2.20 Å | 5.66 |

COC[C@@H](O)C(=O)Cc1ccc(Cl)cc1:

| conformer | shape | energy above the lowest (kcal/mol) |
| --- | --- | --- |
| 1 | C1-O2-C3-C4 -174°; O2-C3-C4-O5 166°; C3-C4-O5-H22 120°; C3-C4-C6-O7 -115°; C4-C6-C8-C9 71°; hydrogen bond O5-H···O7 1.96 Å | 0.00 |
| 2 | C1-O2-C3-C4 -179°; O2-C3-C4-O5 -55°; C3-C4-O5-H22 40°; C3-C4-C6-O7 56°; C4-C6-C8-C9 77°; hydrogen bond O5-H···O2 2.17 Å | 0.31 |
| 3 | C1-O2-C3-C4 -174°; O2-C3-C4-O5 56°; C3-C4-O5-H22 -43°; C3-C4-C6-O7 72°; C4-C6-C8-C9 75°; hydrogen bond O5-H···O2 2.19 Å | 0.50 |
| 4 | C1-O2-C3-C4 180°; O2-C3-C4-O5 -52°; C3-C4-O5-H22 37°; C3-C4-C6-O7 37°; C4-C6-C8-C9 -72°; hydrogen bond O5-H···O2 2.12 Å | 1.27 |